# Bond dissociation enthalpy by substituent, calculated (gas phase, 298.15 K, ±0.6 kcal/mol)

substituent	molecule	product	bond dissociation enthalpy (kcal/mol)
dimethylamino	CC(CCN(C)C)C(=O)OO	CC([CH]CN(C)C)C(=O)OO + [H]	99.3
hydroxymethyl	CC(CCCO)C(=O)OO	CC([CH]CCO)C(=O)OO + [H]	99.4
H	CCC(C)C(=O)OO	C[CH]C(C)C(=O)OO + [H]	99.5
methyl	CCCC(C)C(=O)OO	CC[CH]C(C)C(=O)OO + [H]	99.8
benzyl	CC(CCCc1ccccc1)C(=O)OO	CC([CH]CCc1ccccc1)C(=O)OO + [H]	99.9
chloro	CC(CCCl)C(=O)OO	CC([CH]CCl)C(=O)OO + [H]	100.4
carboxy	CC(CCC(=O)O)C(=O)OO	CC([CH]CC(=O)O)C(=O)OO + [H]	100.7
fluoro	CC(CCF)C(=O)OO	CC([CH]CF)C(=O)OO + [H]	101.5

substituent	molecule	product	bond dissociation enthalpy (kcal/mol)
aminomethyl	CS(=O)(=O)COc1cccc(CN)c1	CS(=O)(=O)COc1c[c]cc(CN)c1 + [H]	112.7
amino	CS(=O)(=O)COc1cccc(N)c1	CS(=O)(=O)COc1c[c]cc(N)c1 + [H]	112.7
methylthio	CSc1cccc(OCS(C)(=O)=O)c1	CSc1c[c]cc(OCS(C)(=O)=O)c1 + [H]	112.8
acetyl	CC(=O)c1cccc(OCS(C)(=O)=O)c1	CC(=O)c1c[c]cc(OCS(C)(=O)=O)c1 + [H]	112.9
vinyl	C=Cc1cccc(OCS(C)(=O)=O)c1	C=Cc1c[c]cc(OCS(C)(=O)=O)c1 + [H]	112.9
mercapto	CS(=O)(=O)COc1cccc(S)c1	CS(=O)(=O)COc1c[c]cc(S)c1 + [H]	112.9
formyl	CS(=O)(=O)COc1cccc(C=O)c1	CS(=O)(=O)COc1c[c]cc(C=O)c1 + [H]	113.1
fluoro	CS(=O)(=O)COc1cccc(F)c1	CS(=O)(=O)COc1c[c]cc(F)c1 + [H]	113.2

substituent	molecule	product	bond dissociation enthalpy (kcal/mol)
H	CC(=S)OCCl	C[C]=S + [O]CCl	91.1
dihydroxyboryl	OB(O)CC(=S)OCCl	OB(O)C[C]=S + [O]CCl	91.4
propynyl	CC#CCC(=S)OCCl	CC#CC[C]=S + [O]CCl	91.7
mercapto	S=C(CS)OCCl	S=[C]CS + [O]CCl	91.7
cyano	N#CCC(=S)OCCl	N#CC[C]=S + [O]CCl	91.8
4-chlorophenyl	S=C(Cc1ccc(Cl)cc1)OCCl	S=[C]Cc1ccc(Cl)cc1 + [O]CCl	92.1